Conformers (calculated, gas phase, atoms numbered as in the SMILES, hydrogens last, from a machine-learned potential, ±0.1 kcal/mol):

**CN([C@H]1CCCCN1)[C@H]1O[C@H]2C[C@@H]3CCCC[C@H]3C[C@@]21S**

{"conformer": "1", "shape": "C1-N2-C3-C4 -74°; C1-N2-C9-O10 62°; C19-C20-S21-H51 -161°", "relative_energy_kcal_per_mol": 0.00}
{"conformer": "2", "shape": "C1-N2-C3-C4 56°; C1-N2-C9-O10 -173°; C19-C20-S21-H51 -155°; hydrogen bond N8-H···O10 2.00 Å", "relative_energy_kcal_per_mol": 0.43}
{"conformer": "3", "shape": "C1-N2-C3-C4 -62°; C1-N2-C9-O10 -178°; C19-C20-S21-H51 -153°", "relative_energy_kcal_per_mol": 2.17}
{"conformer": "4", "shape": "C1-N2-C3-C4 54°; C1-N2-C9-O10 -176°; C19-C20-S21-H51 32°; hydrogen bond N8-H···O10 1.99 Å", "relative_energy_kcal_per_mol": 2.56}
{"conformer": "5", "shape": "C1-N2-C3-C4 -72°; C1-N2-C9-O10 59°; C19-C20-S21-H51 -168°", "relative_energy_kcal_per_mol": 2.86}

**CN([C@H]1CCCCN1)[C@H]1O[C@H]2C[C@@H]3CCCC[C@@H]3C[C@@]21S**

{"conformer": "1", "shape": "C1-N2-C3-C4 -174°; C1-N2-C9-O10 15°; C19-C20-S21-H51 -127°", "relative_energy_kcal_per_mol": 0.00}
{"conformer": "2", "shape": "C1-N2-C3-C4 -58°; C1-N2-C9-O10 -178°; C19-C20-S21-H51 -147°", "relative_energy_kcal_per_mol": 1.97}
{"conformer": "3", "shape": "C1-N2-C3-C4 49°; C1-N2-C9-O10 -175°; C19-C20-S21-H51 -146°; hydrogen bond N8-H···O10 2.11 Å", "relative_energy_kcal_per_mol": 2.18}
{"conformer": "4", "shape": "C1-N2-C3-C4 -75°; C1-N2-C9-O10 58°; C19-C20-S21-H51 -153°", "relative_energy_kcal_per_mol": 2.60}
{"conformer": "5", "shape": "C1-N2-C3-C4 141°; C1-N2-C9-O10 -47°; C19-C20-S21-H51 35°", "relative_energy_kcal_per_mol": 3.50}

**CN([C@H]1CCCCN1)[C@H]1O[C@@H]2C[C@H]3CCCC[C@H]3C[C@]21S**

{"conformer": "1", "shape": "C1-N2-C3-C4 40°; C1-N2-C9-O10 179°; C19-C20-S21-H51 -173°; hydrogen bond N8-H···O10 2.10 Å", "relative_energy_kcal_per_mol": 0.00}
{"conformer": "2", "shape": "C1-N2-C3-C4 -52°; C1-N2-C9-O10 -180°; C19-C20-S21-H51 -172°", "relative_energy_kcal_per_mol": 0.58}
{"conformer": "3", "shape": "C1-N2-C3-C4 171°; C1-N2-C9-O10 41°; C19-C20-S21-H51 -172°", "relative_energy_kcal_per_mol": 0.98}
{"conformer": "4", "shape": "C1-N2-C3-C4 -71°; C1-N2-C9-O10 58°; C19-C20-S21-H51 82°", "relative_energy_kcal_per_mol": 1.48}
{"conformer": "5", "shape": "C1-N2-C3-C4 13°; C1-N2-C9-O10 168°; C19-C20-S21-H51 -173°", "relative_energy_kcal_per_mol": 2.20}